Enthalpies of isomers, calculated (isolated molecules, 298.15 K, machine-learned potential, ±0.3 kcal/mol)

C11H12O4

isomer: relative enthalpy (kcal/mol)
COc1ccc(C(=O)/C=C/C(O)O)cc1: 0.0
COc1ccc(C(=O)/C=C\C(O)O)cc1: 0.1

C7H11N

NC1=C[C@@H]2CC[C@H]1C2: 0.0
C[C@@H]1CC[C@H]1CC#N: 3.4
CC[C@@H]1CC[C@H]1C#N: 3.6
C=C/C(=C/N)C1CC1: 25.1
CC#C[C@@H]1CC[C@H]1N: 37.6